## Enthalpies of homolysis of CC(C)(C)N1CCC(O)CC1=O (calculated, isolated molecules, 298.15 K, ±0.5 kcal/mol)

bond: radicals formed, enthalpy of homolysis (kcal/mol)
O-H: CC(C)(C)N1CCC([O])CC1=O + [H], 106.7
C-H: [CH2]C(C)(C)N1CCC(O)CC1=O + [H], 102.1
C-H: CC(C)(C)N1C[CH]C(O)CC1=O + [H], 101.5
C-H: CC(C)(C)N1CCC(O)[CH]C1=O + [H], 95.2
C-H: CC(C)(C)N1CC[C](O)CC1=O + [H], 95.1
C-O: CC(C)(C)N1CC[CH]CC1=O + [OH], 94.9
C-H: CC(C)(C)N1[CH]CC(O)CC1=O + [H], 91.1
C-N: C[C](C)C + O=C1CC(O)CC[N]1, 85.9
C-C: [CH3] + C[C](C)N1CCC(O)CC1=O, 82.1